# Conformers of CS(=O)(=O)C/C=N\CF, calculated (isolated molecules, atoms numbered as in the SMILES, hydrogens last, ±0.004 eV)

{"conformer": "1", "shape": "C1-S2-C5-C6 -67°; S2-C5-C6-N7 106°; C6-N7-C8-F9 -5°", "delta_e_ev": 0.000}
{"conformer": "2", "shape": "C1-S2-C5-C6 180°; S2-C5-C6-N7 179°; C6-N7-C8-F9 0°", "delta_e_ev": 0.074}
{"conformer": "3", "shape": "C1-S2-C5-C6 57°; S2-C5-C6-N7 83°; C6-N7-C8-F9 157°", "delta_e_ev": 0.097}
{"conformer": "4", "shape": "C1-S2-C5-C6 64°; S2-C5-C6-N7 -119°; C6-N7-C8-F9 178°", "delta_e_ev": 0.117}